Enthalpies of isomers of C7H11NO3 (computed, gas phase, 298.15 K, machine-learned potential, ±0.9 kJ/mol)

| isomer | relative enthalpy (kJ/mol) |
| --- | --- |
| O=[N+]([O-])[C@@H]1C[C@@H](C2CC2)CO1 | 0 |
| O=[N+]([O-])[C@@H]1C[C@H](C2CC2)CO1 | 4 |